Conformers (computed, isolated molecules, atoms numbered as in the SMILES, hydrogens last, machine-learned potential, ±0.1 kcal/mol):

C[C@H]1C[C@H](/C(=N/O)C(N)=O)C[C@@H]1C(=O)[C@@H]1CCSC1

| conformer | shape | relative energy (kcal/mol) |
| --- | --- | --- |
| 1 | C3-C4-C5-N6 -2°; C5-N6-O7-H27 -180°; C4-C5-C8-N9 155°; C5-C8-N9-H28 16°; C11-C12-C13-O14 -63°; hydrogen bond N9-H···O7 1.95 Å | 0.00 |
| 2 | C3-C4-C5-N6 132°; C5-N6-O7-H27 -180°; C4-C5-C8-N9 153°; C5-C8-N9-H28 18°; C11-C12-C13-O14 -120°; hydrogen bond N9-H···O7 1.96 Å | 0.47 |
| 3 | C3-C4-C5-N6 -116°; C5-N6-O7-H27 180°; C4-C5-C8-N9 -156°; C5-C8-N9-H28 -16°; C11-C12-C13-O14 -16°; hydrogen bond N9-H···O7 1.95 Å | 0.56 |
| 4 | C3-C4-C5-N6 -119°; C5-N6-O7-H27 -180°; C4-C5-C8-N9 -156°; C5-C8-N9-H28 -17°; C11-C12-C13-O14 -109°; hydrogen bond N9-H···O7 1.96 Å | 0.69 |
| 5 | C3-C4-C5-N6 -2°; C5-N6-O7-H27 -179°; C4-C5-C8-N9 158°; C5-C8-N9-H28 15°; C11-C12-C13-O14 -122°; hydrogen bond N9-H···O7 1.94 Å | 1.07 |

C[C@H]1C[C@H](/C(=N\O)[P@@](C)CN)[C@H](F)[C@@H]1CN

| conformer | shape | relative energy (kcal/mol) |
| --- | --- | --- |
| 1 | C3-C4-C5-N6 166°; C5-N6-O7-H24 -177°; C4-C5-P8-C9 179°; C5-P8-C10-N11 -56°; P8-C10-N11-H30 63° | 0.00 |
| 2 | C3-C4-C5-N6 167°; C5-N6-O7-H24 -177°; C4-C5-P8-C9 176°; C5-P8-C10-N11 -50°; P8-C10-N11-H30 66° | 0.82 |
| 3 | C3-C4-C5-N6 166°; C5-N6-O7-H24 -180°; C4-C5-P8-C9 85°; C5-P8-C10-N11 -62°; P8-C10-N11-H30 -64° | 2.31 |
| 4 | C3-C4-C5-N6 166°; C5-N6-O7-H24 -179°; C4-C5-P8-C9 79°; C5-P8-C10-N11 -60°; P8-C10-N11-H30 57° | 2.68 |
| 5 | C3-C4-C5-N6 165°; C5-N6-O7-H24 -178°; C4-C5-P8-C9 -176°; C5-P8-C10-N11 -173°; P8-C10-N11-H30 -169° | 2.90 |

C[C@H]1C[C@H](C(=O)NC(N)=O)CC[C@@]1(F)C(F)F

| conformer | shape | relative energy (kcal/mol) |
| --- | --- | --- |
| 1 | C3-C4-C5-O6 -80°; C4-C5-N7-C8 -176°; C5-N7-C8-N9 -1°; N7-C8-N9-H26 180°; C12-C13-C15-F16 52°; C1 on C2 axial; C5 on C4 equatorial; F14 on C13 axial; C15 on C13 equatorial; hydrogen bond N9-H···O6 1.92 Å | 0.00 |
| 2 | C3-C4-C5-O6 158°; C4-C5-N7-C8 -177°; C5-N7-C8-N9 0°; N7-C8-N9-H26 -1°; C12-C13-C15-F16 51°; C1 on C2 axial; C5 on C4 equatorial; F14 on C13 axial; C15 on C13 equatorial; hydrogen bond N9-H···O6 1.91 Å | 0.78 |
| 3 | C3-C4-C5-O6 -83°; C4-C5-N7-C8 -176°; C5-N7-C8-N9 -2°; N7-C8-N9-H26 0°; C12-C13-C15-F16 -61°; C1 on C2 axial; C5 on C4 equatorial; F14 on C13 axial; C15 on C13 equatorial; hydrogen bond N9-H···O6 1.92 Å | 0.97 |
| 4 | C3-C4-C5-O6 -22°; C4-C5-N7-C8 176°; C5-N7-C8-N9 2°; N7-C8-N9-H26 -1°; C12-C13-C15-F16 -48°; hydrogen bond N9-H···O6 1.93 Å | 3.24 |

C[C@H]1C[C@@H](C(=O)NC(N)=O)CC[C@@]1(F)C(F)F

| conformer | shape | relative energy (kcal/mol) |
| --- | --- | --- |
| 1 | C3-C4-C5-O6 44°; C4-C5-N7-C8 -177°; C5-N7-C8-N9 0°; N7-C8-N9-H26 -180°; C12-C13-C15-F16 -46°; C1 on C2 equatorial; C5 on C4 equatorial; F14 on C13 equatorial; C15 on C13 axial; hydrogen bond N9-H···O6 1.92 Å | 0.00 |
| 2 | C3-C4-C5-O6 -116°; C4-C5-N7-C8 -180°; C5-N7-C8-N9 -1°; N7-C8-N9-H26 1°; C12-C13-C15-F16 73°; C1 on C2 equatorial; C5 on C4 equatorial; F14 on C13 equatorial; C15 on C13 axial; hydrogen bond N9-H···O6 1.92 Å | 0.55 |
| 3 | C3-C4-C5-O6 56°; C4-C5-N7-C8 -178°; C5-N7-C8-N9 -1°; N7-C8-N9-H26 0°; C12-C13-C15-F16 70°; C1 on C2 equatorial; C5 on C4 equatorial; F14 on C13 equatorial; C15 on C13 axial; hydrogen bond N9-H···O6 1.92 Å | 1.63 |
| 4 | C3-C4-C5-O6 -120°; C4-C5-N7-C8 179°; C5-N7-C8-N9 1°; N7-C8-N9-H26 -179°; C12-C13-C15-F16 -171°; C1 on C2 equatorial; C5 on C4 equatorial; F14 on C13 equatorial; C15 on C13 axial; hydrogen bond N9-H···O6 1.92 Å | 2.18 |
| 5 | C3-C4-C5-O6 39°; C4-C5-N7-C8 -175°; C5-N7-C8-N9 -1°; N7-C8-N9-H26 180°; C12-C13-C15-F16 69°; hydrogen bond N9-H···O6 1.92 Å | 3.24 |

C[C@H]1C[C@H](C(=O)NCN[C@H]2CCC[C@@H]3C[C@H](C(C)(C)C)[C@H]32)CO1

| conformer | shape | relative energy (kcal/mol) |
| --- | --- | --- |
| 1 | C3-C4-C5-O6 -41°; C4-C5-N7-C8 173°; C5-N7-C8-N9 -63°; N7-C8-N9-C10 -54°; C8-N9-C10-C11 162°; N9 on C10 axial; C15 on C14 equatorial; C16 on C21 equatorial | 0.00 |
| 2 | C3-C4-C5-O6 -47°; C4-C5-N7-C8 175°; C5-N7-C8-N9 -64°; N7-C8-N9-C10 -62°; C8-N9-C10-C11 90°; N9 on C10 axial; C15 on C14 equatorial; C16 on C21 equatorial | 0.99 |
| 3 | C3-C4-C5-O6 113°; C4-C5-N7-C8 -174°; C5-N7-C8-N9 71°; N7-C8-N9-C10 177°; C8-N9-C10-C11 69°; N9 on C10 axial; C15 on C14 equatorial; C16 on C21 equatorial; hydrogen bond N7-H···O23 2.09 Å | 1.98 |
| 4 | C3-C4-C5-O6 -42°; C4-C5-N7-C8 -177°; C5-N7-C8-N9 66°; N7-C8-N9-C10 61°; C8-N9-C10-C11 69° | 2.65 |

C[C@H]1C[C@H](C(=O)Nc2ccccc2)CCCC[C@H]1N

| conformer | shape | relative energy (kcal/mol) |
| --- | --- | --- |
| 1 | C3-C4-C5-O6 150°; C4-C5-N7-C8 -176°; C5-N7-C8-C9 -6°; C17-C18-N19-H42 -166° | 0.00 |
| 2 | C3-C4-C5-O6 -118°; C4-C5-N7-C8 -174°; C5-N7-C8-C9 172°; C17-C18-N19-H42 -174° | 0.93 |
| 3 | C3-C4-C5-O6 -87°; C4-C5-N7-C8 -175°; C5-N7-C8-C9 177°; C17-C18-N19-H42 -49° | 1.32 |
| 4 | C3-C4-C5-O6 -99°; C4-C5-N7-C8 -172°; C5-N7-C8-C9 -7°; C17-C18-N19-H42 -55° | 1.42 |
| 5 | C3-C4-C5-O6 -34°; C4-C5-N7-C8 173°; C5-N7-C8-C9 6°; C17-C18-N19-H42 -50° | 1.67 |